Calculated torsional energies of CCC(C)(C)c1ccc(C)cc1 (isolated molecules, the rest relaxed at each angle, atoms numbered as in the SMILES, hydrogens last, ±0.1 kcal/mol)

C1-C2-C3-C4 angle (degrees): relative energy (kcal/mol)
- 0: 5.9
- 30: 2.8
- 60: 0.0
- 90: 1.9
- 120: 5.5
- 150: 2.4
- 180: 0.0
- 210: 2.4
- 240: 5.5
- 270: 1.9
- 300: 0.0
- 330: 2.8